# Reaction thermochemistry, calculated (isolated molecules, 298.15 K, ±4 kJ/mol)

reaction: reaction enthalpy (kJ/mol)
CS(=O)(=O)CCc1cccc(C=O)c1 + CO (methanol) -> COC(O)c1cccc(CCS(C)(=O)=O)c1: -31.6
CS(=O)(=O)CCc1cccc(C=O)c1 + C#N (hydrogen cyanide) -> CS(=O)(=O)CCc1cccc(C(O)C#N)c1: -35.3
CS(=O)(=O)CCc1cccc(C=O)c1 + O[N+](=O)[O-] (nitric acid) -> CS(=O)(=O)CCc1ccc([N+](=O)[O-])c(C=O)c1 + O (water): -100.3
CS(=O)(=O)CCc1cccc(C=O)c1 + CN (methylamine) -> CN=Cc1cccc(CCS(C)(=O)=O)c1 + O (water): 0.8